**Conformers, computed (gas phase, atoms numbered as in the SMILES, hydrogens last, ±0.1 kcal/mol)**

C=CP(C)C

| conformer | shape | ΔE (kcal/mol) |
| --- | --- | --- |
| 1 | C1-C2-P3-C4 -130° | 0.00 |
| 2 | C1-C2-P3-C4 51° | 2.98 |

14
C=CP(C)C conformer 1, 0.00 kcal/mol
C -2.290 0.545 0.759
C -1.204 0.312 0.018
P 0.385 -0.158 0.758
C 1.467 1.065 -0.089
C 0.765 -1.621 -0.292
H -2.255 0.461 1.837
H -3.235 0.824 0.311
H -1.265 0.403 -1.065
H 1.284 1.094 -1.164
H 1.295 2.055 0.328
H 2.510 0.799 0.084
H 0.646 -1.401 -1.354
H 0.106 -2.445 -0.022
H 1.793 -1.933 -0.110

14
C=CP(C)C conformer 2, 2.98 kcal/mol
C -1.179 -0.830 -1.286
C -1.474 0.068 -0.343
P -0.283 0.802 0.845
C 1.034 1.353 -0.315
C 0.526 -0.724 1.481
H -0.172 -1.206 -1.423
H -1.935 -1.222 -1.953
H -2.500 0.406 -0.253
H 1.361 0.551 -0.977
H 0.663 2.181 -0.917
H 1.887 1.707 0.263
H 0.897 -1.360 0.677
H -0.186 -1.289 2.080
H 1.360 -0.437 2.121

C=CS

| conformer | shape | ΔE (kcal/mol) |
| --- | --- | --- |
| 1 | C1-C2-S3-H7 -1° | 0.00 |
| 2 | C1-C2-S3-H7 180° | 0.35 |

7
C=CS conformer 1, 0.00 kcal/mol
C -0.084 -0.796 0.481
C -0.472 0.407 0.061
S 0.383 1.474 -1.033
H 0.848 -1.242 0.162
H -0.706 -1.358 1.161
H -1.410 0.834 0.391
H 1.443 0.680 -1.222

7
C=CS conformer 2, 0.35 kcal/mol
C 0.204 -1.112 -0.172
C -0.257 0.131 -0.037
S 0.757 1.469 0.477
H -0.458 -1.902 -0.490
H 1.235 -1.364 0.030
H -1.290 0.371 -0.240
H -0.191 2.407 0.431